## Bonds broken and formed, computed (isolated molecules, 298.15 K, bond dissociation enthalpies in kcal/mol, ±0.6 kcal/mol)

CN(C)c1ncc(C2CC2)cn1 + N → CN(C)N + c1ncc(C2CC2)cn1
Broken: N-C in CN(C)c1ncc(C2CC2)cn1 102.2, N-H in N 107.2
Formed: N-N in CN(C)N 62.4, C-H in c1ncc(C2CC2)cn1 109.3
ΔH = 209.4 - 171.7 = 37.7 kcal/mol